Computed enthalpies of homolysis (gas phase, 298.15 K, from a machine-learned potential, ±0.5 kcal/mol):

**OCc1csc(S)n1**

bond  radicals formed                            enthalpy of homolysis (kcal/mol)
C-H   OCc1[c]sc(S)n1 + [H] (hydrogen atom)       119.0
O-H   [O]Cc1csc(S)n1 + [H] (hydrogen atom)       105.4
C-C   [CH2]O + Sc1n[c]cs1                        103.1
C-S   OCc1cs[c]n1 + [SH] (sulfanyl radical)      86.9
C-O   [OH] (hydroxyl radical) + [CH2]c1csc(S)n1  81.8
C-H   O[CH]c1csc(S)n1 + [H] (hydrogen atom)      81.6
S-H   OCc1csc([S])n1 + [H] (hydrogen atom)       79.2

**OCc1cscn1**

bond  radicals formed                         enthalpy of homolysis (kcal/mol)
C-H   OCc1[c]scn1 + [H] (hydrogen atom)       119.1
C-H   OCc1cs[c]n1 + [H] (hydrogen atom)       111.9
O-H   [O]Cc1cscn1 + [H] (hydrogen atom)       105.5
C-C   [CH2]O + [c]1cscn1                      103.0
C-O   [OH] (hydroxyl radical) + [CH2]c1cscn1  82.7
C-H   O[CH]c1cscn1 + [H] (hydrogen atom)      82.0

**OCc1nc(Br)cs1**

bond  radicals formed                             enthalpy of homolysis (kcal/mol)
C-H   OCc1nc(Br)[c]s1 + [H] (hydrogen atom)       120.1
O-H   [O]Cc1nc(Br)cs1 + [H] (hydrogen atom)       105.7
C-C   [CH2]O + Brc1cs[c]n1                        101.1
C-Br  OCc1n[c]cs1 + [Br] (bromine atom)           82.2
C-O   [OH] (hydroxyl radical) + [CH2]c1nc(Br)cs1  79.9
C-H   O[CH]c1nc(Br)cs1 + [H] (hydrogen atom)      78.4

**OCc1nc(O)cs1**

bond  radicals formed                            enthalpy of homolysis (kcal/mol)
C-H   OCc1nc(O)[c]s1 + [H] (hydrogen atom)       120.7
C-O   OCc1n[c]cs1 + [OH] (hydroxyl radical)      115.3
O-H   [O]Cc1nc(O)cs1 + [H] (hydrogen atom)       105.5
C-C   [CH2]O + Oc1cs[c]n1                        101.0
O-H   [O]c1csc(CO)n1 + [H] (hydrogen atom)       83.3
C-O   [OH] (hydroxyl radical) + [CH2]c1nc(O)cs1  77.9
C-H   O[CH]c1nc(O)cs1 + [H] (hydrogen atom)      77.6